## Conformers of C#CC[C@H](C#N)SC (computed, gas phase, atoms numbered as in the SMILES, hydrogens last, ±0.4 kJ/mol)

| conformer | shape | relative energy (kJ/mol) |
| --- | --- | --- |
| 1 | C2-C3-C4-C5 -62°; C3-C4-S7-C8 71° | 0.00 |
| 2 | C2-C3-C4-C5 -64°; C3-C4-S7-C8 178° | 0.05 |
| 3 | C2-C3-C4-C5 -175°; C3-C4-S7-C8 66° | 1.06 |
| 4 | C2-C3-C4-C5 -172°; C3-C4-S7-C8 -180° | 1.72 |
| 5 | C2-C3-C4-C5 60°; C3-C4-S7-C8 85° | 3.37 |